Computed bond lengths and angles (isolated molecules, atoms numbered as in the SMILES, hydrogens last):

**N#C[C@@H]1N[C@@H]2CCC[C@]23CC[C@@H]13**

bond: length (Å)
N1#C2: 1.156
C2-C3: 1.460
C3-N4: 1.521
N4-C5: 1.473
C5-C6: 1.511
C6-C7: 1.581
C7-C8: 1.580
C8-C9: 1.537
C9-C10: 1.586
C10-C11: 1.584
C11-C12: 1.548
C12-C3: 1.538
C9-C5: 1.529
C12-C9: 1.506

angle: value (degrees)
N1-C2-C3: 179.1
C2-C3-N4: 110.6
C2-C3-C12: 115.4
N4-C3-C12: 95.1
C3-N4-C5: 100.3
N4-C5-C6: 135.2
N4-C5-C9: 105.6
C6-C5-C9: 103.3
C5-C6-C7: 97.0
C6-C7-C8: 108.7
C7-C8-C9: 97.7
C8-C9-C10: 105.6
C8-C9-C5: 96.5
C8-C9-C12: 136.2

**N#C[C@@H]1N[C@@H]2CCC[C@]23CC[C@H]13**

bond: length (Å)
N1#C2: 1.156
C2-C3: 1.465
C3-N4: 1.478
N4-C5: 1.455
C5-C6: 1.515
C6-C7: 1.563
C7-C8: 1.563
C8-C9: 1.514
C9-C10: 1.556
C10-C11: 1.545
C11-C12: 1.540
C12-C3: 1.555
C9-C5: 1.512
C12-C9: 1.555

angle: value (degrees)
N1-C2-C3: 179.1
C2-C3-N4: 111.5
C2-C3-C12: 113.7
N4-C3-C12: 105.4
C3-N4-C5: 101.2
N4-C5-C6: 124.7
N4-C5-C9: 102.6
C6-C5-C9: 102.8
C5-C6-C7: 101.3
C6-C7-C8: 107.0
C7-C8-C9: 101.2
C8-C9-C10: 115.0
C8-C9-C5: 101.2
C8-C9-C12: 132.5